Distorted molecules, calculated positions (Å) and forces (kJ/mol/Å, ±0.9). Atoms in the order of the SMILES, hydrogens last

## CC(=O)C/C=C\CCCl

Energy above the relaxed shape: 642.2 kJ/mol

20
positions, forces
C -0.174 0.645 -2.543 -216.5 -792.9 -249.5
C 0.619 0.542 -1.432 274.0 282.7 474.5
O 0.875 1.586 -0.777 -15.3 -236.3 -92.1
C 1.058 -0.858 -0.975 709.9 382.6 -508.0
C 0.095 -1.296 -0.234 -1267.7 -829.5 559.5
C -0.444 -1.195 1.079 168.5 -76.1 -377.2
C 0.091 -0.337 2.037 511.1 776.4 -195.4
C -0.508 1.100 2.042 32.9 -378.4 886.5
Cl -2.102 0.743 3.103 -10.8 42.3 -47.1
H 0.252 0.308 -3.453 104.1 -40.9 -83.0
H -1.117 -0.058 -2.564 166.5 69.6 67.1
H -0.577 1.461 -2.727 -293.0 762.2 -109.3
H 1.339 -1.315 -1.993 -44.2 -27.2 190.3
H 1.909 -0.794 -0.280 56.9 49.8 -74.9
H -0.790 -2.286 -0.843 242.6 289.0 136.9
H -1.315 -1.605 1.486 -140.3 -153.6 -72.7
H 1.031 0.279 1.302 -96.8 -194.7 222.9
H 0.456 -0.486 3.041 -11.2 -90.8 -1.8
H -0.129 1.851 2.787 56.2 -101.7 -108.2
H -0.857 1.532 1.280 -227.0 267.5 -618.4

## CS(=O)(=O)CC[C@@H](N)Cl

Energy above the relaxed shape: 138.7 kJ/mol

19
positions, forces
C -2.233 2.099 -0.152 460.2 88.3 361.2
S -0.773 1.257 -0.611 139.0 120.5 -513.9
O 0.226 2.254 -1.043 -143.2 -114.3 101.6
O -1.152 0.276 -1.633 11.3 69.9 133.2
C -0.152 0.437 0.718 55.0 126.9 387.5
C 1.083 -0.354 0.495 99.2 -36.8 70.9
C 0.908 -1.644 -0.182 52.2 -192.7 -74.4
N 2.137 -2.333 -0.426 -409.6 24.1 -623.3
Cl -0.146 -2.687 0.856 -79.8 -40.9 55.9
H -2.872 1.440 0.199 -308.9 -307.0 158.4
H -2.561 2.532 -0.964 -151.5 228.3 -408.6
H -1.961 2.813 0.640 -20.9 -6.4 -42.0
H 0.140 1.249 1.499 -75.5 -111.1 -120.8
H -0.942 -0.160 1.142 -30.4 -32.3 23.1
H 1.622 -0.541 1.439 -55.4 10.8 -2.8
H 1.791 0.174 -0.072 77.4 102.9 -95.4
H 0.349 -1.573 -1.101 -5.8 19.1 -20.3
H 2.683 -2.422 0.302 320.7 -109.3 424.7
H 1.989 -3.161 -1.085 66.0 160.2 185.1

## CN(/C=C/CC#N)CC(F)F

Energy above the relaxed shape: 305.5 kJ/mol

21
positions, forces
C 1.703 0.625 0.957 2.1 1.0 -1.3
N 1.013 -0.262 0.045 -6.9 7.6 0.3
C -0.078 0.234 -0.636 0.1 -7.9 -3.5
C -0.518 1.500 -0.620 58.0 26.0 51.8
C -1.659 1.994 -1.471 544.0 865.3 590.4
C -2.230 1.096 -2.089 -1148.6 -1859.4 -1250.3
N -2.843 0.050 -2.765 527.2 891.2 579.4
C 1.007 -1.673 0.345 -2.5 -3.8 -1.6
C 0.061 -2.056 1.462 -0.2 0.1 0.2
F 0.092 -3.402 1.635 0.1 1.9 -1.0
F 0.467 -1.491 2.631 0.2 0.4 0.6
H 1.061 0.972 1.772 -0.4 0.1 0.7
H 2.551 0.100 1.388 0.2 0.2 -0.3
H 2.068 1.491 0.406 -0.5 -1.1 0.9
H -0.579 -0.501 -1.257 -3.7 0.1 -2.6
H -0.046 2.249 0.001 -1.3 -2.6 -1.7
H -1.315 2.729 -2.201 23.1 43.3 9.3
H -2.407 2.496 -0.854 7.4 37.9 28.5
H 0.709 -2.228 -0.545 0.2 0.8 0.4
H 2.009 -1.995 0.628 1.1 0.1 0.1
H -0.970 -1.751 1.286 0.4 -0.7 -0.3

## O=C(O)C/C=C\COS(=O)(=O)O

Energy above the relaxed shape: 153.2 kJ/mol

20
positions, forces
O 0.911 1.162 1.624 -8.2 2.5 0.7
C 1.690 0.352 1.173 8.7 -3.5 1.4
O 2.702 -0.135 1.892 -3.9 2.0 -4.0
C 1.640 -0.227 -0.215 0.2 -0.4 -1.4
C 0.895 0.678 -1.146 1.1 2.1 1.2
C -0.303 0.457 -1.693 -0.5 1.5 0.4
C -1.135 -0.770 -1.515 17.9 -5.3 -8.0
O -2.314 -0.508 -0.715 -44.9 5.7 30.3
S -2.129 -0.376 0.845 -633.8 -68.5 247.1
O -1.035 -1.204 1.238 -14.0 -12.3 17.0
O -3.678 -0.568 1.489 711.5 93.6 -300.9
O -1.717 1.109 1.036 -48.0 -7.9 2.1
H 2.625 0.240 2.780 0.4 -0.1 1.8
H 1.167 -1.202 -0.110 0.7 -1.7 -0.2
H 2.663 -0.393 -0.551 -1.0 -0.3 0.4
H 1.378 1.625 -1.356 -1.2 -1.4 -0.4
H -0.737 1.234 -2.309 -0.1 -0.8 -0.2
H -1.548 -1.094 -2.466 -2.8 0.7 4.4
H -0.589 -1.594 -1.066 0.3 -1.3 -0.3
H -0.742 1.179 1.168 17.6 -4.8 8.4